Geometry, computed (isolated molecules, Å, at the energy minimum):

CC(=O)/C(Cc1ccc(N)cc1)=N/O, C10H12N2O2:

26
CC(=O)/C(Cc1ccc(N)cc1)=N/O
O -0.8193 -0.9462 -2.7635
H -3.5823 0.4303 -2.7168
H 4.6005 1.1730 1.2249
C 0.3542 -0.7556 0.4766
H -2.2664 0.7569 -3.8782
C 1.5574 0.4758 2.1806
H -1.3983 -1.9356 0.8592
C -1.6577 -0.3108 -2.1563
H 3.4011 0.2480 -0.6466
O -2.8718 -0.1259 1.2249
H 3.9093 1.4065 2.7151
H 1.3962 -0.9799 -1.3820
H 1.5972 0.8859 3.1818
N -2.7710 0.1241 -0.1405
C -0.8858 -1.4864 0.0120
C 1.4397 -0.5752 -0.3795
H -0.4049 -0.3386 2.4365
H -0.6101 -2.2659 -0.6952
N 3.7547 1.3994 1.7208
C 2.5690 0.1180 0.0339
C 0.4300 -0.2163 1.7594
H -3.6131 0.4284 1.4804
C -2.5354 0.7067 -2.8280
C 2.6428 0.6510 1.3214
C -1.8242 -0.5468 -0.6856
H -2.4118 1.6793 -2.3555

Rotational constants (GHz): 1.201, 0.411, 0.345

CC(=O)/C(Cc1ccc(N)cc1)=N\O, C10H12N2O2:

26
CC(=O)/C(Cc1ccc(N)cc1)=N\O
C 1.4214 -1.7297 0.0148
H 0.2128 -2.2649 1.6613
C 2.2584 -0.6417 -0.6231
H 0.9442 1.2747 1.9315
C 1.7936 -0.0816 -1.9323
C 0.0183 1.0591 1.4141
O 2.0253 -3.0833 -1.6362
C -2.3471 0.5343 0.0725
O 3.2146 -0.2198 -0.0117
H -3.2682 0.3241 -0.4560
C 0.7112 -1.3721 1.2863
N -2.9136 2.8932 0.1088
H -3.8728 2.6161 -0.0152
H 1.8675 -4.0075 -1.8393
H -1.7014 -1.5042 0.0524
C -2.0552 1.8468 0.4536
N 1.2938 -2.9134 -0.4435
H -0.6159 3.1092 1.4242
H 2.5260 0.6264 -2.3085
H 0.8405 0.4251 -1.7622
H 1.6228 -0.8853 -2.6445
C -1.4636 -0.4942 0.3629
C -0.8597 2.0974 1.1268
H -2.8422 3.6996 0.7066
C -0.2693 -0.2508 1.0412
H 1.4587 -1.0573 2.0156

Rotational constants (GHz): 1.356, 0.390, 0.370

CC(=O)/C(Cc1ccccc1)=N/O, C10H11NO2:

24
CC(=O)/C(Cc1ccccc1)=N/O
C -1.2327 -1.5471 -2.9382
C 1.8103 0.3923 0.3102
H -0.6682 -1.4335 1.6994
C 1.8468 2.6260 1.2167
C 2.4248 1.6336 0.4325
O 0.7854 -2.0102 -1.7563
C 0.6114 0.1297 0.9727
H -3.5939 -0.3377 0.6378
H -0.8971 0.9314 2.2656
C -0.0669 -1.2141 0.8202
H 0.1976 3.1361 2.4925
C 0.6511 2.3704 1.8788
H 2.3253 3.5904 1.3123
C 0.0358 1.1295 1.7557
H 0.6842 -1.9908 0.6930
C -0.9508 -1.2307 -0.3917
H -2.1395 -2.1334 -2.8064
N -2.1904 -0.9047 -0.4287
H 3.3560 1.8234 -0.0827
H 2.2557 -0.3796 -0.3030
O -2.6697 -0.5249 0.8203
H -0.6645 -1.9067 -3.7897
C -0.3685 -1.6339 -1.7126
H -1.5423 -0.5156 -3.0985

Rotational constants (GHz): 1.279, 0.565, 0.444

CC(=O)/C(Cc1ccccc1)=N\O, C10H11NO2:

24
CC(=O)/C(Cc1ccccc1)=N\O
H -3.5382 -0.7377 0.7792
O 2.5742 1.1121 -0.7232
C -0.2084 -0.1973 1.1646
H -1.3695 -1.9055 0.5868
C 1.5013 -0.9537 -0.4532
H 0.6666 1.6709 1.7459
C -1.4012 -0.8655 0.8865
C -1.4757 1.8064 1.6397
C -2.6203 -0.2074 0.9904
C -2.6598 1.1321 1.3670
C -0.2558 1.1439 1.5381
C 1.7060 0.3792 -1.1413
N 1.6573 -2.0935 -1.0048
C 1.1126 -0.9086 0.9950
H 0.6977 -0.0369 -2.9756
H 1.0608 -1.9304 1.3671
H -3.6079 1.6441 1.4494
H 2.1487 -2.8798 -2.6208
H 1.0654 1.6935 -2.6846
O 2.0368 -1.9649 -2.3543
H -0.2384 0.8717 -1.7897
H -1.4992 2.8467 1.9326
H 1.8935 -0.3755 1.5388
C 0.7533 0.7561 -2.2338

Rotational constants (GHz): 1.442, 0.526, 0.477

CC(=O)/C(Cc1ccncc1)=N/O, C9H10N2O2:

23
CC(=O)/C(Cc1ccncc1)=N/O
C 0.9932 0.5832 1.6449
O 2.2975 -0.7296 -1.0933
H 0.6657 0.7623 -3.2701
H -2.9108 -0.8987 -1.8405
H 1.7235 2.2582 2.7716
C -0.1446 -0.1219 1.2624
N -1.0639 -0.7580 -1.8339
C -0.0484 -1.3264 0.3568
O -2.2464 -1.0394 -1.1611
C -0.0351 -0.9066 -1.0840
C -1.3728 0.3378 1.7271
C -1.4071 1.4601 2.5457
C 1.2770 -0.5969 -1.7383
N -0.3227 2.1446 2.9176
H 1.9714 0.2709 1.3066
H 0.8450 -0.8923 -3.8091
H -0.8937 -1.9892 0.5251
H 2.3035 0.0749 -3.4607
H 0.8789 -1.8588 0.5566
C 1.2797 -0.1299 -3.1652
C 0.8508 1.6971 2.4631
H -2.2880 -0.1689 1.4551
H -2.3527 1.8276 2.9235

Rotational constants (GHz): 1.303, 0.561, 0.442